Calculated positions (nm) and forces (kJ/mol/nm, ±9), distorted molecules. Atoms in the order of the SMILES, hydrogens last

CC(=O)CCO[N+](=O)[O-]

Energy above the relaxed shape: 178.1 kJ/mol

atom x y z Fx Fy Fz
C1 -0.0406 -0.1726 -0.1985 -196 -76 465
C2 0.0446 -0.0727 -0.1250 919 925 -1660
O3 0.1627 -0.0588 -0.1480 1175 -944 -255
C4 -0.0102 0.0306 -0.0406 -4778 -5453 4643
C5 0.0727 0.1026 0.0507 2129 2389 -265
O6 0.0051 0.1924 0.1411 -148 -249 -351
N7 -0.0319 0.1329 0.2624 -145 -148 136
O8 -0.0918 0.2076 0.3343 57 -4 -61
O9 -0.0005 0.0178 0.2807 23 30 -26
H10 -0.1232 -0.1217 -0.2480 10 29 8
H11 0.0196 -0.2254 -0.2717 51 57 52
H12 -0.0840 -0.2433 -0.1278 -7 -27 -73
H13 -0.0733 -0.0564 0.0518 1250 1748 -2164
H14 -0.1041 0.0686 -0.0670 -954 1237 -850
H15 0.1499 0.0478 0.1036 -207 -225 -175
H16 0.1198 0.1707 -0.0195 824 711 575

C[Si](C)(C)COC(=S)Cc1ccccc1

Energy above the relaxed shape: 171.7 kJ/mol

atom x y z Fx Fy Fz
C1 0.1562 -0.0742 -0.0640 100 -634 1217
Si2 0.1972 0.0907 0.0076 131 -664 39
C3 0.1178 0.2208 -0.0891 -1270 1303 -2338
C4 0.3805 0.1152 0.0219 313 206 33
C5 0.1241 0.1032 0.1772 978 637 3241
O6 -0.0180 0.0842 0.1806 -212 -3404 971
C7 -0.0568 -0.0466 0.2240 -1671 2425 -1806
S8 0.0249 -0.1710 0.2802 1096 -345 424
C9 -0.2054 -0.0590 0.1919 934 4772 -2584
C10 -0.2263 -0.0854 0.0416 1426 1808 -918
C11 -0.2058 -0.2120 -0.0135 -1007 642 859
C12 -0.2150 -0.2305 -0.1489 164 -623 -230
C13 -0.2312 -0.1253 -0.2354 310 -3644 -3036
C14 -0.2346 -0.0036 -0.1864 -1224 5793 -1739
C15 -0.2320 0.0244 -0.0544 -357 399 4200
H16 0.2016 -0.1537 -0.0026 27 233 -124
H17 0.1962 -0.0850 -0.1622 -17 -89 -848
H18 0.0495 -0.0944 -0.0581 -130 98 -403
H19 0.0085 0.2097 -0.1069 456 -285 679
H20 0.1489 0.2242 -0.1968 338 -56 829
H21 0.1290 0.3227 -0.0512 200 -87 105
H22 0.4245 0.1160 -0.0819 -103 -359 1176
H23 0.4216 0.0380 0.0936 -62 811 -1066
H24 0.3971 0.2165 0.0636 123 -509 -77
H25 0.1306 0.2083 0.2204 451 -1028 -613
H26 0.1768 0.0333 0.2589 -1081 1302 -1704
H27 -0.2493 -0.1298 0.2449 -1679 -3092 2422
H28 -0.2526 0.0429 0.2176 533 -1434 -368
H29 -0.2012 -0.2974 0.0500 290 -460 450
H30 -0.2096 -0.3295 -0.1864 73 -694 -328
H31 -0.2368 -0.1489 -0.3457 -5 530 1354
H32 -0.2565 0.0871 -0.2554 661 -1608 986
H33 -0.2416 0.1324 -0.0137 211 -1943 -801